## Computed proton affinities (isolated molecules, 298.15 K, machine-learned potential, ±0.6 kcal/mol)

### CC(=O)OC1CCN(CN)C(=O)C1

| ion formed | atom | proton affinity (kcal/mol) |
| --- | --- | --- |
| CC(=O)OC1CCN(C[NH3+])C(=O)C1 | N | 228.2 |
| CC(=O)OC1CCN(CN)C(=[OH+])C1 | O | 226.0 |
| CC(=[OH+])OC1CCN(CN)C(=O)C1 | O | 197.9 |

### CC(=O)OC1CCN(Cl)C(=O)C1

| ion formed | atom | proton affinity (kcal/mol) |
| --- | --- | --- |
| CC(=O)OC1CCN(Cl)C(=[OH+])C1 | O | 211.3 |
| CC(=[OH+])OC1CCN(Cl)C(=O)C1 | O | 193.8 |
| CC(=O)[OH+]C1CCN(Cl)C(=O)C1 | O | 174.6 |

### CC(=O)OC1CCN(OC(C)=O)C(=O)C1

| ion formed | atom | proton affinity (kcal/mol) |
| --- | --- | --- |
| CC(=O)OC1CCN(OC(C)=O)C(=[OH+])C1 | O | 215.9 |
| CC(=O)ON1CCC(OC(C)=[OH+])CC1=O | O | 201.2 |
| CC(=O)ON1CCC([OH+]C(C)=O)CC1=O | O | 197.1 |

### CC(=O)OC1CCN([N+](=O)[O-])C(=O)C1

| ion formed | atom | proton affinity (kcal/mol) |
| --- | --- | --- |
| CC(=O)OC1CCN([N+](=O)[O-])C(=[OH+])C1 | O | 207.4 |
| CC(=[OH+])OC1CCN([N+](=O)[O-])C(=O)C1 | O | 190.3 |
| CC(=O)[OH+]C1CCN([N+](=O)[O-])C(=O)C1 | O | 170.9 |

### CC(=O)OC1CCN(c2ccccc2)C(=O)C1

| ion formed | atom | proton affinity (kcal/mol) |
| --- | --- | --- |
| CC(=O)OC1CCN(c2ccccc2)C(=[OH+])C1 | O | 224.8 |
| CC(=O)[OH+]C1CCN(c2ccccc2)C(=O)C1 | O | 185.9 |

### CC(=O)OC1CCNC(=O)C1

| ion formed | atom | proton affinity (kcal/mol) |
| --- | --- | --- |
| CC(=O)OC1CCNC(=[OH+])C1 | O | 217.0 |
| CC(=O)[OH+]C1CCNC(=O)C1 | O | 177.6 |

### CC(=O)ON1CCC(Br)CC1=O

| ion formed | atom | proton affinity (kcal/mol) |
| --- | --- | --- |
| CC(=O)ON1CCC(Br)CC1=[OH+] | O | 212.6 |
| CC(=O)[OH+]N1CCC(Br)CC1=O | O | 182.1 |

### CC(=O)ON1CCC(C#N)CC1=O

| ion formed | atom | proton affinity (kcal/mol) |
| --- | --- | --- |
| CC(=O)ON1CCC(C#N)CC1=[OH+] | O | 209.2 |
| CC(=O)ON1CCC(C#[NH+])CC1=O | N | 192.1 |

### CC(=O)ON1CCC(C(=O)O)CC1=O

| ion formed | atom | proton affinity (kcal/mol) |
| --- | --- | --- |
| CC(=O)ON1CCC(C(=O)O)CC1=[OH+] | O | 217.2 |
| CC(=O)ON1CCC(C(O)=[OH+])CC1=O | O | 204.7 |

### CC(=O)ON1CCC(C(C)(C)C)CC1=O

| ion formed | atom | proton affinity (kcal/mol) |
| --- | --- | --- |
| CC(=O)ON1CCC(C(C)(C)C)CC1=[OH+] | O | 219.4 |

### CC(=O)ON1CCC(C(C)=O)CC1=O

| ion formed | atom | proton affinity (kcal/mol) |
| --- | --- | --- |
| CC(=O)ON1CCC(C(C)=O)CC1=[OH+] | O | 215.5 |
| CC(=O)ON1CCC(C(C)=[OH+])CC1=O | O | 201.7 |

### CC(=O)ON1CCC(C(C)C)CC1=O

| ion formed | atom | proton affinity (kcal/mol) |
| --- | --- | --- |
| CC(=O)ON1CCC(C(C)C)CC1=[OH+] | O | 218.6 |